**Isomers of C10H11ClO, computed (gas phase, 298.15 K, ±0.2 kcal/mol)**

| isomer | relative enthalpy (kcal/mol) |
| --- | --- |
| Cl[C@@H]1C[C@H](c2ccccc2)CO1 | 0.2 |
| Cl[C@@H]1C[C@@H](c2ccccc2)CO1 | 0.0 |